Calculated positions (Å), relaxed molecules. Atoms in the order of the SMILES, hydrogens last

# C=C(/C=C\O)COC

C1: at (-0.92, 1.38, 1.42)
C2: at (-0.65, 0.69, 0.30)
C3: at (-0.20, 1.37, -0.90)
C4: at (0.25, 0.86, -2.07)
O5: at (0.45, -0.42, -2.43)
C6: at (-0.90, -0.80, 0.30)
O7: at (0.24, -1.58, -0.05)
C8: at (1.30, -1.44, 0.88)
H9: at (-1.27, 0.89, 2.32)
H10: at (-0.81, 2.46, 1.46)
H11: at (-0.22, 2.45, -0.86)
H12: at (0.50, 1.55, -2.88)
H13: at (0.42, -0.99, -1.64)
H14: at (-1.26, -1.11, 1.28)
H15: at (-1.66, -1.05, -0.45)
H16: at (1.65, -0.41, 0.94)
H17: at (2.11, -2.08, 0.52)
H18: at (0.98, -1.78, 1.87)

C3=C4 Z: C2 and O5 on the same side

# CS/C=C/C=N/c1ccc(N)cc1

C1: at (-1.40, 4.99, 2.98)
S2: at (-1.65, 3.30, 3.56)
C3: at (-0.92, 2.42, 2.25)
C4: at (-1.16, 1.13, 1.99)
C5: at (-0.46, 0.43, 0.93)
N6: at (-0.70, -0.81, 0.68)
C7: at (-0.02, -1.42, -0.39)
C8: at (0.32, -0.76, -1.57)
C9: at (0.97, -1.44, -2.60)
C10: at (1.32, -2.78, -2.46)
N11: at (2.03, -3.44, -3.46)
C12: at (0.96, -3.44, -1.28)
C13: at (0.29, -2.77, -0.27)
H14: at (-1.99, 5.19, 2.09)
H15: at (-1.71, 5.64, 3.78)
H16: at (-0.34, 5.16, 2.77)
H17: at (-0.19, 2.97, 1.65)
H18: at (-1.89, 0.56, 2.55)
H19: at (0.29, 1.00, 0.37)
H20: at (0.03, 0.27, -1.72)
H21: at (1.22, -0.91, -3.51)
H22: at (1.90, -4.44, -3.47)
H23: at (1.90, -3.06, -4.38)
H24: at (1.21, -4.49, -1.16)
H25: at (0.00, -3.29, 0.64)

C3=C4 E: S2 and C5 on opposite sides
C5=N6 E: C4 and C7 on opposite sides